Geometry (computed, isolated molecules, Å, at the energy minimum)

CC(C)[C@@H]1C[C@@H](S)OC1=O, C7H12O2S:

22
C7H12O2S
C -2.160 0.109 0.102
C -1.032 0.530 -0.833
C -1.074 -0.268 -2.130
C 0.348 0.422 -0.187
C 0.782 -0.942 0.341
C 1.742 -0.559 1.467
S 3.419 -0.400 0.793
O 1.258 0.685 1.972
C 0.492 1.312 1.032
O 0.030 2.398 1.217
H -2.127 -0.960 0.315
H -3.123 0.315 -0.365
H -2.125 0.654 1.045
H -1.170 1.589 -1.065
H -2.033 -0.139 -2.630
H -0.945 -1.334 -1.935
H -0.288 0.047 -2.817
H 1.095 0.782 -0.901
H 1.254 -1.575 -0.406
H -0.064 -1.478 0.768
H 1.750 -1.253 2.299
H 3.970 0.064 1.919

Rotational constants (GHz): 1.846, 0.782, 0.643

CC(C)[C@@H]1C[C@H](S)OC1=O, C7H12O2S:

22
C7H12O2S
C 2.087 -0.075 0.086
C 0.949 -0.903 0.671
C 0.887 -2.281 0.023
C -0.406 -0.205 0.565
C -0.905 0.179 -0.823
C -1.802 1.376 -0.526
S -1.831 2.509 -1.915
O -1.243 1.998 0.642
C -0.445 1.119 1.309
O 0.105 1.407 2.329
H 3.040 -0.565 0.281
H 2.127 0.920 0.528
H 1.993 0.029 -0.996
H 1.139 -1.023 1.740
H 0.094 -2.891 0.458
H 0.699 -2.197 -1.049
H 1.830 -2.810 0.152
H -1.157 -0.835 1.054
H -1.449 -0.610 -1.336
H -0.075 0.497 -1.455
H -2.819 1.073 -0.284
H -2.816 3.288 -1.454

Rotational constants (GHz): 1.797, 0.744, 0.618

CN(C)N1CCN(N(C)C)CC1, C8H20N4:

32
C8H20N4
C 0.810 0.166 -3.612
N 1.451 -0.224 -2.372
C 2.669 0.543 -2.148
N 0.500 -0.154 -1.307
C 0.301 1.173 -0.733
C -0.838 1.110 0.268
N -0.499 0.154 1.308
N -1.449 0.224 2.373
C -2.670 -0.537 2.147
C -0.809 -0.172 3.612
C -0.301 -1.173 0.733
C 0.839 -1.110 -0.268
H -0.066 -0.457 -3.767
H 0.503 1.222 -3.627
H 1.512 0.010 -4.431
H 3.100 0.284 -1.182
H 2.516 1.629 -2.186
H 3.386 0.273 -2.921
H 0.048 1.872 -1.530
H 1.197 1.540 -0.214
H -1.763 0.838 -0.261
H -0.981 2.078 0.744
H -3.384 -0.269 2.925
H -3.103 -0.271 1.185
H -2.521 -1.624 2.179
H 0.071 0.445 3.768
H -0.508 -1.229 3.624
H -1.510 -0.014 4.431
H -1.197 -1.538 0.213
H -0.050 -1.873 1.530
H 1.763 -0.838 0.263
H 0.982 -2.078 -0.743

Rotational constants (GHz): 2.370, 0.458, 0.449

N#CCCSSCCF, C5H8FNS2:

17
C5H8FNS2
N 2.742 -0.283 3.711
C 2.041 0.282 2.987
C 1.173 0.976 2.036
C 1.453 0.522 0.607
S 0.385 1.353 -0.599
S -1.458 0.644 -0.108
C -1.547 -0.907 -1.042
C -1.715 -0.644 -2.519
F -1.744 -1.857 -3.192
H 0.135 0.768 2.291
H 1.331 2.050 2.128
H 1.338 -0.557 0.511
H 2.469 0.780 0.307
H -2.413 -1.436 -0.642
H -0.659 -1.505 -0.850
H -2.650 -0.123 -2.719
H -0.881 -0.063 -2.907

Rotational constants (GHz): 2.333, 0.448, 0.427

CS(=O)(=O)Oc1ccc(CN)o1, C6H9NO4S:

21
C6H9NO4S
C 0.330 -2.898 -0.593
S 1.539 -1.855 -1.323
O 2.119 -2.514 -2.434
O 2.325 -1.253 -0.305
O 0.592 -0.707 -1.980
C 0.321 0.390 -1.230
C 0.761 1.661 -1.315
C 0.063 2.361 -0.273
C -0.732 1.459 0.353
C -1.651 1.528 1.520
N -1.209 0.813 2.715
O -0.585 0.225 -0.238
H -0.216 -2.325 0.149
H -0.325 -3.261 -1.378
H 0.871 -3.720 -0.131
H 1.484 2.037 -2.015
H 0.146 3.404 -0.023
H -1.785 2.579 1.771
H -2.630 1.139 1.240
H -0.277 1.114 2.970
H -1.145 -0.177 2.520

Rotational constants (GHz): 1.686, 0.518, 0.447